Vibrations (calculated, isolated molecules, harmonic):

C#C/C=C/CO[C@H](C=C)[C@H]1CO1, C10H12O2

Frequencies (harmonic, cm-1): 32, 48, 89, 94, 113, 132, 175, 197, 209, 306, 328, 373, 378, 400, 481, 519, 567, 611, 628, 648, 652, 834, 854, 868, 931, 954, 956, 974, 988, 1000, 1019, 1047, 1097, 1100, 1126, 1151, 1156, 1171, 1188, 1274, 1278, 1298, 1313, 1325, 1344, 1372, 1406, 1447, 1449, 1506, 1532, 1682, 1696, 2159, 2994, 3052, 3108, 3111, 3142, 3155, 3164, 3168, 3172, 3208, 3258, 3463
Zero-point energy: 5.298 eV
Entropy at 298.15 K (vibrations below 60 cm^-1 counted as 60): 470.6 J/(mol K)
Rotational constants (GHz): 1.296, 0.544, 0.464

C#C/C=C/CO[C@H](C=C)[C@@H]1CO1, C10H12O2

Frequencies (harmonic, cm-1): 41, 47, 84, 89, 132, 138, 164, 184, 229, 258, 301, 372, 398, 430, 475, 507, 603, 618, 651, 667, 680, 792, 830, 878, 913, 939, 954, 987, 991, 1014, 1019, 1042, 1044, 1078, 1121, 1159, 1166, 1182, 1196, 1275, 1281, 1299, 1312, 1319, 1327, 1375, 1402, 1436, 1468, 1498, 1525, 1689, 1696, 2159, 3024, 3037, 3078, 3123, 3133, 3144, 3165, 3165, 3180, 3224, 3239, 3464
Zero-point energy: 5.295 eV
Entropy at 298.15 K (vibrations below 60 cm^-1 counted as 60): 470.7 J/(mol K)
Rotational constants (GHz): 1.632, 0.516, 0.419